## Conformers (computed, gas phase, atoms numbered as in the SMILES, hydrogens last, ±0.4 kJ/mol)

### O=C[C@H]1C[C@@H](CO)OC1=O

conformer: shape | relative energy (kJ/mol)
1: O1-C2-C3-C4 13°; C4-C5-C6-O7 56°; C5-C6-O7-H18 66° | 0.00
2: O1-C2-C3-C4 9°; C4-C5-C6-O7 180°; C5-C6-O7-H18 -61° | 0.40
3: O1-C2-C3-C4 1°; C4-C5-C6-O7 -51°; C5-C6-O7-H18 85° | 3.00
4: O1-C2-C3-C4 9°; C4-C5-C6-O7 -64°; C5-C6-O7-H18 -177° | 7.02
5: O1-C2-C3-C4 4°; C4-C5-C6-O7 -67°; C5-C6-O7-H18 -82° | 8.52

### CN(c1ncccn1)[C@H]1CCCc2ncoc21

1: C1-N2-C3-N4 -7°; C1-N2-C9-C10 -72° | 0.00
2: C1-N2-C3-N4 -5°; C1-N2-C9-C10 -72° | 0.07
3: C1-N2-C3-N4 -6°; C1-N2-C9-C10 122° | 9.30

### C=C[C@@H]1CC[C@@H](CN)CC1

1: C1-C2-C3-C4 -119°; C5-C6-C7-N8 -174°; C6-C7-N8-H22 -72°; C2 on C3 equatorial; C7 on C6 equatorial | 0.00
2: C1-C2-C3-C4 -119°; C5-C6-C7-N8 -62°; C6-C7-N8-H22 -55°; C2 on C3 equatorial; C7 on C6 equatorial | 0.01
3: C1-C2-C3-C4 121°; C5-C6-C7-N8 -62°; C6-C7-N8-H22 61°; C2 on C3 equatorial; C7 on C6 equatorial | 1.51
4: C1-C2-C3-C4 122°; C5-C6-C7-N8 -174°; C6-C7-N8-H22 171°; C2 on C3 equatorial; C7 on C6 equatorial | 1.59
5: C1-C2-C3-C4 120°; C5-C6-C7-N8 62°; C6-C7-N8-H22 -59°; C2 on C3 equatorial; C7 on C6 equatorial | 3.85

### C#CC/C(=N\CC(C)C)OC

1: C2-C3-C4-N5 70°; C4-N5-C6-C7 -114°; N5-C6-C7-C8 176°; C3-C4-O10-C11 178° | 0.00
2: C2-C3-C4-N5 -68°; C4-N5-C6-C7 -148°; N5-C6-C7-C8 63°; C3-C4-O10-C11 -179° | 0.11
3: C2-C3-C4-N5 79°; C4-N5-C6-C7 -174°; N5-C6-C7-C8 -62°; C3-C4-O10-C11 178° | 1.77
4: C2-C3-C4-N5 -75°; C4-N5-C6-C7 -120°; N5-C6-C7-C8 -59°; C3-C4-O10-C11 -178° | 1.95
5: C2-C3-C4-N5 81°; C4-N5-C6-C7 100°; N5-C6-C7-C8 -178°; C3-C4-O10-C11 178° | 2.10

### CC1CCCCC1

conformer: shape; relative energy (kJ/mol)
1: C1 on C2 equatorial; 0.00
2: C1 on C2 axial; 7.40
3: differs in other angles; 25.88
4: differs in other angles; 26.71

### CC(C)(C)[C@H]1CSCCS[C@]1(F)CCS(=O)(=O)c1nnsn1

conformer: shape | relative energy (kJ/mol)
1: C1-C2-C5-C6 -173°; S10-C11-C13-C14 77°; C11-C13-C14-S15 174°; C13-C14-S15-O16 46°; C14-S15-C18-N19 -52° | 0.00
2: C1-C2-C5-C6 -49°; S10-C11-C13-C14 73°; C11-C13-C14-S15 166°; C13-C14-S15-O16 44°; C14-S15-C18-N19 -55° | 0.13
3: C1-C2-C5-C6 67°; S10-C11-C13-C14 62°; C11-C13-C14-S15 -179°; C13-C14-S15-O16 -179°; C14-S15-C18-N19 -35° | 2.79
4: C1-C2-C5-C6 -49°; S10-C11-C13-C14 78°; C11-C13-C14-S15 -180°; C13-C14-S15-O16 -44°; C14-S15-C18-N19 -148° | 4.99
5: C1-C2-C5-C6 -177°; S10-C11-C13-C14 59°; C11-C13-C14-S15 174°; C13-C14-S15-O16 -42°; C14-S15-C18-N19 -171° | 6.97